# Computed conformers (gas phase, atoms numbered as in the SMILES, hydrogens last, ±0.1 kcal/mol)

## CC(C)(C)c1cccc(OCC(F)(F)F)c1

| conformer | shape | relative energy (kcal/mol) |
| --- | --- | --- |
| 1 | C1-C2-C5-C6 -180°; C8-C9-O10-C11 0°; C9-O10-C11-C12 -180°; O10-C11-C12-F13 -61° | 0.00 |
| 2 | C1-C2-C5-C6 0°; C8-C9-O10-C11 -1°; C9-O10-C11-C12 -180°; O10-C11-C12-F13 61° | 0.18 |
| 3 | C1-C2-C5-C6 0°; C8-C9-O10-C11 179°; C9-O10-C11-C12 -180°; O10-C11-C12-F13 -61° | 0.18 |
| 4 | C1-C2-C5-C6 -59°; C8-C9-O10-C11 179°; C9-O10-C11-C12 -180°; O10-C11-C12-F13 -61° | 0.32 |
| 5 | C1-C2-C5-C6 0°; C8-C9-O10-C11 -167°; C9-O10-C11-C12 -97°; O10-C11-C12-F13 -58° | 1.04 |

## CN(C)CC(=O)N(C)CC#N

| conformer | shape | relative energy (kcal/mol) |
| --- | --- | --- |
| 1 | C1-N2-C4-C5 -62°; N2-C4-C5-O6 119°; C4-C5-N7-C8 -172°; C5-N7-C9-C10 -86° | 0.00 |
| 2 | C1-N2-C4-C5 -176°; N2-C4-C5-O6 -117°; C4-C5-N7-C8 12°; C5-N7-C9-C10 -102° | 0.26 |
| 3 | C1-N2-C4-C5 -176°; N2-C4-C5-O6 -123°; C4-C5-N7-C8 -173°; C5-N7-C9-C10 -99° | 0.37 |
| 4 | C1-N2-C4-C5 66°; N2-C4-C5-O6 -1°; C4-C5-N7-C8 11°; C5-N7-C9-C10 -102° | 2.12 |

## O=Cc1ccccc1OC(F)(F)F

| conformer | shape | relative energy (kcal/mol) |
| --- | --- | --- |
| 1 | O1-C2-C3-C4 -2°; C7-C8-O9-C10 85°; C8-O9-C10-F11 -62° | 0.00 |
| 2 | O1-C2-C3-C4 178°; C7-C8-O9-C10 -85°; C8-O9-C10-F11 -169° | 2.42 |
| 3 | O1-C2-C3-C4 -180°; C7-C8-O9-C10 -1°; C8-O9-C10-F11 -60° | 3.06 |

18
O=Cc1ccccc1OC(F)(F)F conformer 1, 0.00 kcal/mol
O -2.727 1.616 0.862
C -2.033 0.628 0.774
C -0.813 0.584 -0.072
C -0.469 1.698 -0.839
C 0.651 1.675 -1.655
C 1.440 0.528 -1.719
C 1.114 -0.592 -0.965
C -0.002 -0.545 -0.146
O -0.365 -1.691 0.572
C 0.260 -1.877 1.754
F 1.576 -2.030 1.617
F 0.070 -0.856 2.589
F -0.236 -2.969 2.300
H -2.286 -0.291 1.317
H -1.105 2.570 -0.776
H 0.909 2.542 -2.245
H 2.308 0.503 -2.361
H 1.709 -1.492 -1.005

18
O=Cc1ccccc1OC(F)(F)F conformer 2, 2.42 kcal/mol
O 2.302 0.722 1.627
C 1.401 1.379 1.168
C 0.356 0.907 0.225
C -0.625 1.825 -0.150
C -1.637 1.478 -1.034
C -1.673 0.194 -1.563
C -0.701 -0.738 -1.210
C 0.295 -0.379 -0.319
O 1.296 -1.298 -0.028
C 1.024 -2.192 0.945
F 2.142 -2.816 1.246
F 0.528 -1.627 2.040
F 0.130 -3.106 0.544
H 1.285 2.445 1.437
H -0.581 2.824 0.264
H -2.387 2.204 -1.313
H -2.451 -0.086 -2.258
H -0.704 -1.736 -1.620

18
O=Cc1ccccc1OC(F)(F)F conformer 3, 3.06 kcal/mol
O -1.222 2.025 1.999
C -0.680 0.966 2.194
C -0.119 0.048 1.173
C 0.462 -1.127 1.647
C 1.020 -2.061 0.786
C 0.993 -1.811 -0.579
C 0.418 -0.649 -1.085
C -0.135 0.276 -0.210
O -0.727 1.456 -0.608
C -0.785 1.792 -1.912
F 0.423 1.903 -2.467
F -1.476 0.911 -2.638
F -1.388 2.958 -1.990
H -0.555 0.577 3.222
H 0.471 -1.297 2.716
H 1.467 -2.965 1.171
H 1.423 -2.522 -1.270
H 0.411 -0.481 -2.149

## CCCOCC=O

| conformer | shape | relative energy (kcal/mol) |
| --- | --- | --- |
| 1 | C1-C2-C3-O4 -62°; C2-C3-O4-C5 180°; C3-O4-C5-C6 -178°; O4-C5-C6-O7 -179° | 0.00 |
| 2 | C1-C2-C3-O4 -178°; C2-C3-O4-C5 -179°; C3-O4-C5-C6 -179°; O4-C5-C6-O7 -179° | 0.14 |
| 3 | C1-C2-C3-O4 64°; C2-C3-O4-C5 -177°; C3-O4-C5-C6 75°; O4-C5-C6-O7 -160° | 0.36 |
| 4 | C1-C2-C3-O4 64°; C2-C3-O4-C5 -180°; C3-O4-C5-C6 75°; O4-C5-C6-O7 -2° | 0.52 |

17
CCCOCC=O conformer 1, 0.00 kcal/mol
C -1.764 0.991 1.195
C -0.287 0.931 1.555
C 0.597 0.701 0.351
O 0.274 -0.555 -0.219
C 1.050 -0.837 -1.352
C 0.605 -2.167 -1.905
O 1.105 -2.673 -2.877
H -2.374 1.179 2.076
H -1.954 1.791 0.478
H -2.090 0.055 0.748
H -0.106 0.132 2.276
H 0.025 1.864 2.027
H 0.442 1.490 -0.396
H 1.655 0.712 0.637
H 0.924 -0.073 -2.129
H 2.118 -0.893 -1.111
H -0.221 -2.647 -1.352

17
CCCOCC=O conformer 2, 0.14 kcal/mol
C 2.021 -0.005 -1.964
C 1.327 0.568 -0.737
C 0.129 -0.263 -0.342
O -0.498 0.339 0.774
C -1.610 -0.394 1.213
C -2.224 0.333 2.383
O -3.186 -0.082 2.977
H 1.355 -0.010 -2.826
H 2.348 -1.030 -1.788
H 2.898 0.583 -2.226
H 2.016 0.608 0.107
H 0.994 1.588 -0.928
H -0.584 -0.329 -1.174
H 0.436 -1.285 -0.088
H -1.330 -1.404 1.536
H -2.367 -0.495 0.426
H -1.726 1.278 2.658

17
CCCOCC=O conformer 3, 0.36 kcal/mol
C 1.034 -1.674 -1.120
C 0.861 -0.223 -1.542
C -0.084 0.537 -0.642
O 0.473 0.593 0.663
C -0.390 1.228 1.569
C -1.555 0.340 1.955
O -2.582 0.753 2.430
H 1.706 -2.200 -1.796
H 0.076 -2.197 -1.127
H 1.444 -1.736 -0.115
H 0.469 -0.169 -2.560
H 1.825 0.287 -1.543
H -1.061 0.038 -0.613
H -0.243 1.557 -1.009
H 0.183 1.431 2.474
H -0.773 2.177 1.183
H -1.382 -0.741 1.793

17
CCCOCC=O conformer 4, 0.52 kcal/mol
C -0.149 -1.803 1.410
C 0.538 -0.466 1.652
C 0.645 0.362 0.393
O -0.672 0.680 -0.043
C -0.690 1.438 -1.207
C -0.381 0.677 -2.475
O -0.097 -0.491 -2.528
H 0.392 -2.385 0.664
H -1.161 -1.652 1.043
H -0.199 -2.388 2.327
H -0.004 0.109 2.404
H 1.548 -0.624 2.035
H 1.189 1.295 0.585
H 1.170 -0.195 -0.387
H 0.005 2.291 -1.159
H -1.693 1.858 -1.321
H -0.440 1.294 -3.393

## C#C[C@H]1CC[C@H](O)NC[C@@H]1B(O)O

| conformer | shape | relative energy (kcal/mol) |
| --- | --- | --- |
| 1 | C5-C6-O7-H21 -58°; C9-C10-B11-O12 -168°; C10-B11-O12-H26 0°; C10-B11-O13-H27 178° | 0.00 |
| 2 | C5-C6-O7-H21 -167°; C9-C10-B11-O12 -52°; C10-B11-O12-H26 -179°; C10-B11-O13-H27 6° | 1.26 |
| 3 | C5-C6-O7-H21 51°; C9-C10-B11-O12 -86°; C10-B11-O12-H26 179°; C10-B11-O13-H27 -177° | 5.41 |
| 4 | C5-C6-O7-H21 56°; C9-C10-B11-O12 -78°; C10-B11-O12-H26 -4°; C10-B11-O13-H27 6° | 5.65 |

## C#C[C@H]1CC[C@@H](O)NC[C@H]1B(O)O

| conformer | shape | relative energy (kcal/mol) |
| --- | --- | --- |
| 1 | C5-C6-O7-H21 169°; C9-C10-B11-O12 -3°; C10-B11-O12-H26 -178°; C10-B11-O13-H27 -3° | 0.00 |
| 2 | C5-C6-O7-H21 169°; C9-C10-B11-O12 -72°; C10-B11-O12-H26 177°; C10-B11-O13-H27 -2° | 1.41 |
| 3 | C5-C6-O7-H21 158°; C9-C10-B11-O12 171°; C10-B11-O12-H26 -1°; C10-B11-O13-H27 -178° | 1.94 |
| 4 | C5-C6-O7-H21 168°; C9-C10-B11-O12 7°; C10-B11-O12-H26 179°; C10-B11-O13-H27 -177° | 5.72 |